Tautomeric equilibria, computed (gas phase, 298.15 K, from a machine-learned potential, ±0.4 kcal/mol)

tautomer A: tautomer B | ΔH (A to B) (kcal/mol) | ΔG (A to B) (kcal/mol) | B at equilibrium (%)
- CC#CC=CC=NO: CC#CC=CCN=O | 19.9 | 19.3 | <1